**Computed tautomeric equilibria (gas phase, 298.15 K, machine-learned potential, ±2 kJ/mol)**

tautomer A: tautomer B, ΔH (A to B) (kJ/mol), ΔG (A to B) (kJ/mol), B at equilibrium (%)
- NC(C(O)=NCC1CC1)[N+](=O)[O-]: NC(C(=O)NCC1CC1)[N+](=O)[O-], -66, -68, >99
- NC(=C(O)NCC1CC1)[N+](=O)[O-]: NC(C(=O)NCC1CC1)[N+](=O)[O-], -34, -38, >99
- NC(C(=O)NCC1CC1)=[N+]([O-])O: NC(C(=O)NCC1CC1)[N+](=O)[O-], -16, -18, >99
- N=C(C(O)NCC1CC1)[N+](=O)[O-]: NC(C(=O)NCC1CC1)[N+](=O)[O-], -113, -114, >99
- NCCCC=CO: NCCCCC=O, -35, -34, >99
- OC#CCc1ccc(C(F)(F)F)cc1: O=C=CCc1ccc(C(F)(F)F)cc1, -128, -123, >99
- [O-][N+](O)=CC=CCF: O=[N+]([O-])CC=CCF, -24, -27, >99
- NC(=O)c1cccc(C(=O)NC=CO)c1: NC(=O)c1cccc(C(=O)NCC=O)c1, -28, -27, >99
- N=C(O)c1cccc(C(O)=NC=CO)c1: NC(=O)c1cccc(C(=O)NCC=O)c1, -115, -118, >99
- NC(=O)c1cccc(C(O)=NC=CO)c1: NC(=O)c1cccc(C(=O)NCC=O)c1, -66, -68, >99
- N=C(O)c1cccc(C(O)=NCC=O)c1: NC(=O)c1cccc(C(=O)NCC=O)c1, -108, -112, >99